Distorted molecules, computed positions (Å), displacements from the relaxed shape (Å), forces (eV/Å, ±0.009) and work on the way back, half of force times distance (eV). Atoms in the order of the SMILES, hydrogens last

**Cc1ccc([C@@H]2NC(=O)[C@@H]2C#N)cc1**

24
positions, displacements, forces, work
C 0.351 3.559 -1.210 0.127 -0.082 0.103 -7.175 4.675 -3.771 0.841
C -0.021 2.345 -0.586 -0.053 0.043 0.075 2.315 -1.609 0.250 0.087
C 1.119 1.556 -0.477 0.010 0.119 -0.005 -1.919 -6.095 2.606 0.379
C 0.947 0.213 0.066 0.013 0.027 -0.037 -0.602 -1.416 1.939 0.059
C -0.461 -0.376 0.680 -0.128 -0.146 0.174 5.373 9.351 -5.650 1.518
C -0.550 -1.607 1.235 0.011 -0.017 0.144 -3.468 -2.723 -0.935 0.063
N 0.565 -2.210 1.809 0.035 -0.067 -0.085 -1.712 9.731 7.259 0.664
C 0.741 -3.174 1.162 -0.027 0.071 0.035 2.467 -12.990 -7.966 0.634
O 1.396 -4.216 1.146 -0.140 -0.057 -0.053 -0.154 1.692 0.797 0.059
C -0.340 -2.802 0.137 0.040 0.040 -0.018 -5.654 -2.998 11.882 0.280
C 0.023 -2.626 -1.013 0.015 -0.037 0.205 6.975 3.257 -22.094 2.273
N 0.435 -2.498 -2.245 0.111 -0.118 0.066 -3.093 -0.861 9.340 -0.187
C -1.424 0.558 0.268 -0.012 -0.072 -0.061 1.626 0.366 0.895 0.050
C -1.268 1.877 -0.230 -0.037 -0.003 0.018 -0.804 1.429 -0.750 -0.006
H 0.144 3.568 -2.370 0.026 0.009 0.025 0.467 -0.592 1.852 -0.027
H -0.592 4.288 -0.943 -0.078 -0.071 0.018 2.143 -0.944 -0.531 0.055
H 1.165 4.181 -1.151 -0.051 0.142 -0.045 2.452 0.424 1.184 0.059
H 2.105 1.736 -0.784 0.005 -0.010 -0.004 0.879 0.918 -0.512 0.001
H 1.867 -0.497 0.245 0.081 -0.029 0.009 -1.710 1.634 -0.581 0.096
H -1.570 -1.642 1.717 -0.049 -0.019 0.112 1.173 -0.840 0.144 0.013
H 0.935 -1.880 2.614 -0.020 -0.050 -0.137 1.874 0.700 3.109 0.249
H -1.181 -3.515 0.210 0.032 0.025 0.017 0.258 0.146 0.076 -0.007
H -2.367 0.363 0.551 0.034 0.040 -0.095 -3.544 -0.886 0.842 0.118
H -2.157 2.665 -0.410 -0.077 0.125 -0.034 1.833 -2.371 0.619 0.229

Sum of the work: 7.500 eV. Energy above the relaxed shape: 7.369 eV

**OCCC/C=C\c1ccccc1**

26
positions, displacements, forces, work
O -1.734 0.545 1.208 -0.052 -0.072 -0.041 4.037 -0.002 -2.025 0.063
C -0.936 -0.405 2.059 0.094 -0.163 -0.113 -9.556 10.553 4.427 1.559
C -1.058 -1.627 1.731 0.113 0.083 -0.071 -9.135 -7.075 -9.086 0.487
C -0.429 -2.059 0.344 0.124 -0.013 -0.097 -12.965 -4.778 1.602 0.850
C 0.786 -1.966 0.465 -0.150 -0.094 0.014 19.172 5.726 -1.906 1.720
C 1.610 -0.876 -0.085 -0.023 -0.027 -0.026 -0.542 -4.081 2.687 -0.026
C 1.104 0.234 -0.778 0.034 -0.067 0.018 -2.267 4.796 -1.558 0.213
C 1.436 1.565 -0.270 0.058 -0.036 0.110 -0.787 -0.544 -2.367 0.143
C 0.916 2.662 -1.143 0.075 -0.043 -0.110 0.238 1.011 4.706 0.272
C -0.014 2.446 -2.136 -0.011 -0.082 -0.013 -0.196 5.164 -1.941 0.198
C -0.422 1.202 -2.612 -0.122 -0.040 -0.051 4.730 3.501 9.914 0.611
C 0.090 0.169 -1.994 -0.145 0.031 -0.088 3.991 -5.748 6.141 0.649
H -0.975 0.843 0.535 0.113 0.063 0.023 -2.727 -0.589 1.741 0.153
H -0.118 0.006 2.276 -0.145 -0.022 0.014 7.026 2.885 1.113 0.533
H -1.591 -0.093 3.170 -0.092 -0.030 0.033 1.916 -1.494 -2.624 0.109
H -2.407 -2.021 1.692 -0.175 -0.060 -0.090 3.996 1.231 0.092 0.391
H -0.662 -2.223 2.293 0.043 0.091 -0.292 4.032 -6.546 6.912 1.220
H -0.926 -1.527 -0.319 0.093 -0.108 -0.003 -1.803 2.707 -3.281 0.225
H -0.605 -3.128 0.059 0.188 -0.047 -0.129 -0.988 0.507 0.775 0.155
H 1.508 -2.653 0.867 0.015 -0.029 -0.134 -0.569 -0.737 0.788 0.046
H 2.705 -0.808 0.211 0.002 0.013 0.096 -1.503 -0.391 -0.392 0.023
H 2.063 1.745 0.696 0.031 0.002 0.226 -1.132 -0.334 -2.105 0.256
H 1.031 3.745 -0.592 -0.050 0.044 0.095 -0.160 -2.558 -2.095 0.152
H -0.370 3.548 -2.717 0.053 0.163 -0.087 0.847 -3.616 1.635 0.343
H -0.707 1.028 -3.427 0.238 -0.068 -0.010 -5.604 -1.717 -11.792 0.550
H -0.105 -0.971 -2.026 -0.122 -0.111 0.235 -0.052 2.127 -1.361 0.275

Sum of the work: 11.171 eV. Energy above the relaxed shape: 11.010 eV

**FC(F)(F)c1ccc(C2=C[C@@H](C3CCC3)C2)cc1**

33
positions, displacements, forces, work
F 5.778 -2.797 1.393 -0.020 -0.051 0.133 -1.371 0.413 -1.761 0.114
C 4.975 -2.993 0.133 -0.017 0.065 -0.100 -3.055 -1.353 8.870 0.462
F 4.672 -4.274 0.268 -0.049 0.090 -0.072 -1.234 -1.275 0.183 0.034
F 5.789 -2.954 -0.734 0.078 -0.064 0.149 4.579 2.080 -6.363 0.362
C 3.734 -2.123 0.226 -0.015 0.100 -0.005 0.025 -9.177 5.866 0.474
C 3.672 -1.058 -0.399 -0.063 -0.054 0.044 -0.828 2.834 -1.366 0.080
C 2.699 -0.264 -0.447 0.099 -0.053 -0.043 -9.886 4.450 1.505 0.640
C 1.365 -0.651 0.331 -0.102 -0.030 0.024 11.393 -4.154 -1.958 0.542
C 0.383 0.145 0.392 0.117 -0.056 0.039 -9.210 6.126 -0.296 0.716
C 0.002 1.368 -0.109 0.091 -0.031 0.043 -0.247 0.348 -1.156 0.041
C -1.386 1.318 0.370 0.097 -0.042 -0.071 -1.926 4.164 3.670 0.311
C -2.651 1.326 -0.365 -0.016 -0.021 0.165 2.975 0.334 -8.216 0.705
C -2.960 2.658 -1.277 0.094 -0.018 -0.074 -4.477 -0.634 12.523 0.668
C -4.469 2.204 -1.085 0.057 -0.023 -0.015 0.809 1.201 0.444 -0.006
C -4.041 1.263 0.027 0.033 0.029 0.002 -2.136 -3.019 2.198 0.077
C -1.095 0.039 0.980 -0.025 0.068 -0.052 1.343 -5.068 2.061 0.243
C 1.427 -1.858 1.049 -0.071 -0.013 0.072 12.735 3.772 -6.303 0.704
C 2.666 -2.532 1.049 0.033 0.112 0.105 -0.949 -1.689 -0.702 0.147
H 4.426 -0.815 -0.871 -0.179 -0.129 0.127 7.415 2.515 -4.871 1.135
H 2.682 0.685 -1.011 0.095 -0.049 -0.082 0.086 -0.697 0.379 -0.006
H 0.365 2.211 -0.676 -0.053 0.079 0.089 0.875 -0.191 -0.126 0.036
H -1.573 2.282 1.187 0.085 0.166 -0.026 0.610 -2.427 -1.530 0.156
H -2.530 0.609 -1.302 -0.065 0.028 -0.011 0.002 0.540 1.807 0.002
H -2.655 2.904 -2.108 0.013 0.014 0.090 3.457 1.746 -8.469 0.346
H -2.817 3.594 -0.524 0.021 0.073 0.023 -0.144 -1.854 -1.678 0.088
H -5.244 2.925 -0.928 0.019 -0.053 -0.127 -0.082 0.872 0.820 0.076
H -4.843 1.786 -1.968 0.017 0.083 -0.005 -0.130 -1.656 -1.207 0.067
H -4.506 0.199 0.101 0.031 -0.051 0.052 0.715 1.562 -0.697 0.047
H -4.056 1.480 1.094 0.082 -0.204 0.077 -0.817 1.372 0.075 0.171
H -1.061 -0.101 2.069 -0.018 -0.020 -0.052 -0.075 0.701 0.006 0.006
H -1.730 -0.886 0.698 -0.077 -0.020 0.053 0.952 1.474 -0.297 0.059
H 0.623 -1.976 1.379 -0.002 0.196 -0.148 -11.568 -3.536 6.082 0.785
H 2.695 -3.552 1.415 0.046 0.040 -0.046 0.164 0.226 0.507 0.003

Sum of the work: 9.287 eV. Energy above the relaxed shape: 8.885 eV

**CC(=O)O[C@@H]1CO[C@H](C(=O)N=[N+]=[N-])C1**

23
positions, displacements, forces, work
C 0.671 3.022 0.508 0.001 0.014 -0.002 -0.416 -2.345 -0.822 0.016
C 0.460 1.726 1.316 0.042 -0.040 0.009 -0.634 2.558 -1.438 0.071
O 0.818 1.548 2.432 0.032 -0.013 -0.002 0.658 -0.578 1.383 -0.013
O -0.275 0.882 0.605 0.006 0.017 0.017 -0.134 -1.291 -0.015 0.012
C -0.493 -0.400 1.271 0.023 -0.009 0.020 -0.579 0.188 -2.006 0.028
C 0.778 -1.196 1.409 0.006 0.022 0.053 0.190 0.238 -4.139 0.106
O 0.701 -2.284 0.358 0.045 0.001 -0.049 -0.318 0.860 1.526 0.044
C -0.325 -1.935 -0.534 0.019 0.014 -0.021 0.353 -0.183 0.602 0.004
C 0.265 -1.079 -1.624 0.061 -0.001 0.011 -3.989 -0.988 -0.255 0.123
O 1.311 -0.589 -1.685 -0.001 0.031 0.002 3.013 1.181 -0.091 -0.017
N -0.799 -0.882 -2.645 0.000 -0.006 -0.014 0.504 -0.854 1.341 0.007
N -0.376 -0.154 -3.520 0.017 -0.015 0.034 1.061 4.516 -5.878 0.125
N -0.104 0.570 -4.426 -0.003 0.054 -0.009 -1.066 -3.456 4.348 0.111
C -1.393 -1.207 0.290 0.000 0.001 -0.028 1.577 -1.236 2.266 0.032
H -0.257 3.401 0.100 0.010 0.003 -0.019 -0.139 -0.080 0.053 0.001
H 1.319 2.748 -0.323 0.011 -0.014 0.014 -0.042 0.080 -0.184 0.002
H 1.160 3.729 1.077 0.005 -0.018 -0.060 0.861 1.424 1.312 0.050
H -0.960 -0.216 2.193 0.003 -0.023 -0.028 -0.558 0.275 1.168 0.020
H 0.855 -1.636 2.326 -0.040 0.027 -0.015 0.475 -1.217 2.244 0.043
H 1.646 -0.595 1.106 0.006 0.010 -0.018 -0.232 -0.203 0.562 0.007
H -0.709 -2.847 -0.963 0.022 0.017 -0.002 -0.115 -0.232 -0.319 0.003
H -1.961 -1.931 0.915 0.000 0.010 0.029 0.489 0.157 -0.564 0.007
H -2.096 -0.629 -0.211 -0.024 -0.040 0.050 -0.958 1.187 -1.093 0.040

Sum of the work: 0.822 eV. Energy above the relaxed shape: 0.835 eV

**O=[N+]([O-])[SiH2]COC(F)(F)F**

14
positions, displacements, forces, work
O 2.805 0.376 -0.907 0.000 0.000 0.000 0.012 0.017 -0.045 0.000
N 2.755 -0.112 0.222 0.000 0.000 0.000 -0.032 -0.020 0.035 0.000
O 3.736 -0.409 0.900 0.000 0.000 0.000 0.027 -0.003 0.008 0.000
Si 1.105 -0.431 0.975 0.000 0.000 0.000 -0.039 0.017 0.004 0.000
C -0.126 0.128 -0.316 0.000 0.000 0.000 -0.149 0.008 0.036 0.000
O -1.419 -0.113 0.275 0.000 0.000 0.000 0.687 0.126 1.033 0.000
C -2.463 0.236 -0.496 0.000 0.000 0.000 0.159 3.902 6.745 0.000
F -2.477 -0.348 -1.516 0.002 0.080 0.139 -0.092 -5.360 -9.210 0.855
F -3.571 -0.038 0.162 0.000 0.000 0.000 -0.650 0.167 0.991 0.000
F -2.455 1.537 -0.797 0.000 0.000 0.000 0.013 1.161 0.440 0.000
H 1.069 0.378 2.195 0.000 0.000 0.000 0.004 -0.003 -0.009 0.000
H 1.062 -1.872 1.229 0.000 0.000 0.000 0.006 -0.003 -0.004 0.000
H -0.017 -0.440 -1.240 0.000 0.000 0.000 0.040 -0.007 -0.024 0.000
H -0.003 1.187 -0.546 0.000 0.000 0.000 0.015 -0.002 -0.001 0.000

Sum of the work: 0.855 eV. Energy above the relaxed shape: 0.715 eV